## Computed reaction thermochemistry (gas phase, 298.15 K, ±0.03 eV)

| reaction | type | reaction enthalpy (eV) | Gibbs energy of reaction (eV) |
| --- | --- | --- | --- |
| C#Cc1cccc(NCOC)c1 + chlorine (ClCl) -> C#Cc1cc(Cl)cc(NCOC)c1 + hydrogen chloride (Cl) | chlorination of the aromatic ring | -1.271 | -1.255 |
| C#Cc1cccc(NCOC)c1 + hydrogen ([H][H]) -> C=Cc1cccc(NCOC)c1 | hydrogenation of the C#C bond to C=C | -1.773 | -1.402 |
| C#Cc1cccc(NCOC)c1 + methane (C) -> acetylene (C#C) + COCNc1cccc(C)c1 | exchange of groups with methane | 0.356 | 0.318 |
| C#Cc1cccc(NCOC)c1 + nitric acid (O[N+](=O)[O-]) -> C#Cc1cc(NCOC)ccc1[N+](=O)[O-] + water (O) | nitration of the aromatic ring with nitric acid | -1.176 | -1.115 |
| C#Cc1cccc(NCS)c1 + chlorine (ClCl) -> C#Cc1cccc(NCS)c1Cl + hydrogen chloride (Cl) | chlorination of the aromatic ring | -1.256 | -1.221 |
| C#Cc1cccc(NCS)c1 + chlorine (ClCl) -> C#Cc1cccc(NC(S)Cl)c1 + hydrogen chloride (Cl) | chlorination of a saturated carbon | -1.263 | -1.237 |
| C#Cc1cccc(NCS)c1 + hydrogen ([H][H]) -> C=Cc1cccc(NCS)c1 | hydrogenation of the C#C bond to C=C | -1.777 | -1.397 |
| C#Cc1cccc(NCS)c1 + chlorine (ClCl) -> C#Cc1ccc(Cl)c(NCS)c1 + hydrogen chloride (Cl) | chlorination of the aromatic ring | -1.304 | -1.278 |
| C#Cc1cccc(NCSC)c1 + hydrogen peroxide (OO) -> C#Cc1cccc(NCS(C)=O)c1 + water (O) | oxidation of the sulfur atom with hydrogen peroxide | -2.287 | -2.206 |
| C#Cc1cccc(NCSC)c1 + nitric acid (O[N+](=O)[O-]) -> C#Cc1ccc([N+](=O)[O-])c(NCSC)c1 + water (O) | nitration of the aromatic ring with nitric acid | -1.401 | -1.325 |
| C#Cc1cccc(NCSC)c1 + chlorine (ClCl) -> C#Cc1cccc(NCSC)c1Cl + hydrogen chloride (Cl) | chlorination of the aromatic ring | -1.298 | -1.262 |
| C#Cc1cccc(NCSC)c1 + chlorine (ClCl) -> C#Cc1cc(NCSC)ccc1Cl + hydrogen chloride (Cl) | chlorination of the aromatic ring | -1.200 | -1.184 |
| C#Cc1cccc(NC[N+](=O)[O-])c1 + hydrogen ([H][H]) -> C=Cc1cccc(NC[N+](=O)[O-])c1 | hydrogenation of the C#C bond to C=C | -1.792 | -1.415 |
| C#Cc1cccc(NC[N+](=O)[O-])c1 + chlorine (ClCl) -> C#Cc1cccc(NC(Cl)[N+](=O)[O-])c1 + hydrogen chloride (Cl) | chlorination of a saturated carbon | -1.082 | -1.057 |
| C#Cc1cccc(NC[N+](=O)[O-])c1 + methane (C) -> acetylene (C#C) + Cc1cccc(NC[N+](=O)[O-])c1 | exchange of groups with methane | 0.328 | 0.293 |
| C#Cc1cccc(NC[N+](=O)[O-])c1 + chlorine (ClCl) -> C#Cc1cc(NC[N+](=O)[O-])ccc1Cl + hydrogen chloride (Cl) | chlorination of the aromatic ring | -1.197 | -1.171 |
| C=CCNc1cccc(-c2ccccc2)c1 + nitric acid (O[N+](=O)[O-]) -> C=CCNc1ccc([N+](=O)[O-])c(-c2ccccc2)c1 + water (O) | nitration of the aromatic ring with nitric acid | -1.206 | -1.156 |
| C=CCNc1cccc(-c2ccccc2)c1 + hydrogen bromide (Br) -> BrCCCNc1cccc(-c2ccccc2)c1 | addition of hydrogen bromide to the C=C bond | -0.758 | -0.263 |
| C=CCNc1cccc(-c2ccccc2)c1 + hydrogen chloride (Cl) -> ClCCCNc1cccc(-c2ccccc2)c1 | addition of hydrogen chloride to the C=C bond | -0.684 | -0.197 |
| C=CCNc1cccc(-c2ccccc2)c1 + nitric acid (O[N+](=O)[O-]) -> C=CCNc1cccc(-c2ccccc2[N+](=O)[O-])c1 + water (O) | nitration of the aromatic ring with nitric acid | -1.148 | -1.095 |
| C=CCNc1cccc(Br)c1 + hydrogen ([H][H]) -> CCCNc1cccc(Br)c1 | hydrogenation of the C=C bond | -1.330 | -0.976 |
| C=CCNc1cccc(Br)c1 + chlorine (ClCl) -> C=CC(Cl)Nc1cccc(Br)c1 + hydrogen chloride (Cl) | chlorination of a saturated carbon | -1.399 | -1.367 |
| C=CCNc1cccc(Br)c1 + hydrogen chloride (Cl) -> ClCCCNc1cccc(Br)c1 | addition of hydrogen chloride to the C=C bond | -0.679 | -0.206 |
| C=CCNc1cccc(Br)c1 + hydrogen bromide (Br) -> CC(Br)CNc1cccc(Br)c1 | addition of hydrogen bromide to the C=C bond | -0.888 | -0.393 |